Calculated positions (Å), relaxed molecules. Atoms in the order of the SMILES, hydrogens last

C=CCC(=O)/C=C(\O)C(F)(F)F

atom x y z
C1 2.714 -0.190 1.550
C2 1.888 0.817 1.275
C3 0.466 0.892 1.750
C4 -0.502 0.903 0.590
O5 -1.236 1.874 0.391
C6 -0.534 -0.263 -0.280
C7 -1.395 -0.288 -1.320
O8 -2.237 0.678 -1.641
C9 -1.498 -1.465 -2.264
F10 -2.727 -1.975 -2.249
F11 -1.225 -1.091 -3.513
F12 -0.646 -2.432 -1.929
H13 3.731 -0.195 1.186
H14 2.395 -1.029 2.154
H15 2.235 1.647 0.671
H16 0.290 1.799 2.325
H17 0.245 0.026 2.377
H18 0.125 -1.095 -0.103
H19 -2.089 1.388 -0.967

Bonds of each atom but hydrogen, with their lengths:
C1: C2 1.331, H13 1.080, H14 1.082
C2: C1 1.331, C3 1.501, H15 1.084
C3: C2 1.501, C4 1.511, H16 1.088, H17 1.092
C4: C3 1.511, O5 1.233, C6 1.455
O5: C4 1.233
C6: C4 1.455, C7 1.350, H18 1.076
C7: C6 1.350, O8 1.321, C9 1.512
O8: C7 1.321, H19 0.990
C9: C7 1.512, F10 1.331, F11 1.332, F12 1.332
F10: C9 1.331
F11: C9 1.332
F12: C9 1.332

C=C[C@H](O/C=C\Br)C1CC1

atom x y z
C1 1.217 -1.854 -1.827
C2 0.426 -1.440 -0.839
C3 0.078 -0.003 -0.608
O4 0.456 0.394 0.718
C5 1.783 0.487 0.930
C6 2.302 0.831 2.106
Br7 1.232 1.205 3.600
C8 -1.404 0.235 -0.735
C9 -2.061 1.396 -0.051
C10 -2.313 -0.007 0.435
H11 1.430 -2.901 -1.979
H12 1.666 -1.150 -2.516
H13 -0.022 -2.146 -0.150
H14 0.616 0.626 -1.327
H15 2.437 0.266 0.094
H16 3.364 0.910 2.257
H17 -1.786 -0.038 -1.710
H18 -2.853 1.903 -0.580
H19 -1.437 2.019 0.571
H20 -1.851 -0.283 1.370
H21 -3.277 -0.450 0.238

Bonds of each atom but hydrogen, with their lengths:
C1: C2 1.332, H11 1.079, H12 1.083
C2: C1 1.332, C3 1.496, H13 1.083
C3: C2 1.496, O4 1.435, C8 1.506, H14 1.096
O4: C3 1.435, C5 1.347
C5: O4 1.347, C6 1.331, H15 1.084
C6: C5 1.331, Br7 1.875, H16 1.076
Br7: C6 1.875
C8: C3 1.506, C9 1.499, C10 1.501, H17 1.082
C9: C8 1.499, C10 1.506, H18 1.079, H19 1.079
C10: C8 1.501, C9 1.506, H20 1.079, H21 1.079

CO/C=C(\O)CCC#N

atom x y z
C1 3.019 -0.034 -0.421
O2 2.078 -0.508 0.532
C3 0.849 -0.769 -0.020
C4 -0.246 -0.459 0.674
O5 -0.176 0.165 1.887
C6 -1.638 -0.711 0.222
C7 -2.414 0.599 0.019
C8 -1.844 1.397 -1.066
N9 -1.379 2.003 -1.934
H10 3.957 0.105 0.107
H11 2.689 0.912 -0.851
H12 3.156 -0.766 -1.218
H13 0.818 -1.249 -0.988
H14 0.760 0.314 2.071
H15 -2.165 -1.300 0.973
H16 -1.620 -1.283 -0.705
H17 -2.386 1.189 0.934
H18 -3.457 0.392 -0.217

Bonds of each atom but hydrogen, with their lengths:
C1: O2 1.421, H10 1.085, H11 1.090, H12 1.091
O2: C1 1.421, C3 1.372
C3: O2 1.372, C4 1.333, H13 1.081
C4: C3 1.333, O5 1.366, C6 1.485
O5: C4 1.366, H14 0.965
C6: C4 1.485, C7 1.536, H15 1.090, H16 1.089
C7: C6 1.536, C8 1.463, H17 1.089, H18 1.089
C8: C7 1.463, N9 1.156
N9: C8 1.156

[SiH3]c1cc[nH]n1

atom x y z
Si1 -0.693 1.591 -1.234
C2 -0.161 0.222 -0.098
C3 0.929 -0.677 -0.221
C4 0.864 -1.480 0.892
N5 -0.206 -1.055 1.601
N6 -0.845 -0.027 1.028
H7 -0.650 2.893 -0.544
H8 0.244 1.615 -2.375
H9 -2.060 1.358 -1.734
H10 1.654 -0.724 -1.014
H11 1.475 -2.299 1.228
H12 -0.548 -1.417 2.472

Bonds of each atom but hydrogen, with their lengths:
Si1: C2 1.857, H7 1.474, H8 1.477, H9 1.474
C2: Si1 1.857, C3 1.418, N6 1.341
C3: C2 1.418, C4 1.374, H10 1.075
C4: C3 1.374, N5 1.352, H11 1.076
N5: C4 1.352, N6 1.339, H12 1.003
N6: C2 1.341, N5 1.339

CCC(C)(C)c1ccc(F)cc1

atom x y z
C1 2.348 -0.772 0.513
C2 1.847 0.582 0.030
C3 0.522 0.547 -0.754
C4 0.157 1.985 -1.144
C5 0.714 -0.251 -2.043
C6 -0.590 -0.027 0.116
C7 -1.345 -1.138 -0.256
C8 -2.364 -1.636 0.553
C9 -2.622 -1.008 1.754
F10 -3.603 -1.478 2.544
C11 -1.899 0.097 2.168
C12 -0.890 0.576 1.344
H13 2.561 -1.443 -0.318
H14 1.611 -1.256 1.155
H15 3.267 -0.657 1.086
H16 1.729 1.248 0.888
H17 2.600 1.046 -0.613
H18 0.058 2.622 -0.265
H19 -0.788 2.009 -1.687
H20 0.933 2.409 -1.783
H21 1.547 0.172 -2.606
H22 -0.175 -0.201 -2.673
H23 0.937 -1.299 -1.854
H24 -1.151 -1.638 -1.193
H25 -2.949 -2.495 0.260
H26 -2.128 0.564 3.114
H27 -0.329 1.441 1.670

Bonds of each atom but hydrogen, with their lengths:
C1: C2 1.522, H13 1.089, H14 1.091, H15 1.089
C2: C1 1.522, C3 1.540, H16 1.093, H17 1.094
C3: C2 1.540, C4 1.534, C5 1.528, C6 1.524
C4: C3 1.534, H18 1.090, H19 1.090, H20 1.091
C5: C3 1.528, H21 1.091, H22 1.091, H23 1.088
C6: C3 1.524, C7 1.394, C12 1.401
C7: C6 1.394, C8 1.393, H24 1.080
C8: C7 1.393, C9 1.380, H25 1.080
C9: C8 1.380, F10 1.344, C11 1.384
F10: C9 1.344
C11: C9 1.384, C12 1.388, H26 1.080
C12: C6 1.401, C11 1.388, H27 1.081

COP(=O)(OC)C1CCCC1

atom x y z
C1 -3.098 -1.683 0.293
O2 -2.156 -0.630 0.527
P3 -0.809 -0.638 -0.301
O4 -0.076 -1.907 -0.334
O5 -1.303 -0.162 -1.739
C6 -0.594 -0.585 -2.910
C7 0.065 0.737 0.423
C8 1.336 1.092 -0.377
C9 2.303 1.596 0.692
C10 2.072 0.612 1.835
C11 0.549 0.428 1.869
H12 -3.863 -1.587 1.056
H13 -2.608 -2.651 0.371
H14 -3.545 -1.570 -0.693
H15 -1.305 -0.574 -3.729
H16 0.217 0.109 -3.122
H17 -0.196 -1.586 -2.767
H18 -0.617 1.588 0.427
H19 1.136 1.815 -1.166
H20 1.754 0.192 -0.837
H21 3.336 1.628 0.349
H22 2.019 2.605 1.001
H23 2.551 -0.338 1.591
H24 2.472 0.953 2.788
H25 0.088 1.132 2.562
H26 0.272 -0.574 2.191

Bonds of each atom but hydrogen, with their lengths:
C1: O2 1.432, H12 1.085, H13 1.088, H14 1.088
O2: C1 1.432, P3 1.581
P3: O2 1.581, O4 1.466, O5 1.593, C7 1.783
O4: P3 1.466
O5: P3 1.593, C6 1.433
C6: O5 1.433, H15 1.085, H16 1.088, H17 1.087
C7: P3 1.783, C8 1.543, C11 1.556, H18 1.091
C8: C7 1.543, C9 1.527, H19 1.089, H20 1.094
C9: C8 1.527, C10 1.526, H21 1.089, H22 1.093
C10: C9 1.526, C11 1.534, H23 1.092, H24 1.088
C11: C7 1.556, C10 1.534, H25 1.090, H26 1.088

COCN[C@H](CN)C(=O)O

atom x y z
C1 -1.602 0.050 2.307
O2 -1.558 -0.348 0.947
C3 -1.604 0.741 0.045
N4 -0.352 1.407 -0.219
C5 0.762 0.539 -0.559
C6 0.340 -0.561 -1.531
N7 1.532 -1.262 -2.030
C8 1.497 0.027 0.693
O9 1.429 0.616 1.741
O10 2.274 -1.041 0.538
H11 -1.580 -0.858 2.903
H12 -0.742 0.665 2.572
H13 -2.529 0.592 2.514
H14 -2.304 1.498 0.407
H15 -1.989 0.326 -0.882
H16 -0.075 1.965 0.579
H17 1.510 1.154 -1.075
H18 -0.284 -1.289 -1.015
H19 -0.250 -0.105 -2.329
H20 1.270 -2.102 -2.526
H21 2.045 -0.678 -2.677
H22 2.208 -1.338 -0.401

Bonds of each atom but hydrogen, with their lengths:
C1: O2 1.418, H11 1.086, H12 1.090, H13 1.094
O2: C1 1.418, C3 1.415
C3: O2 1.415, N4 1.442, H14 1.093, H15 1.086
N4: C3 1.442, C5 1.453, H16 1.012
C5: N4 1.453, C6 1.527, C8 1.539, H17 1.097
C6: C5 1.527, N7 1.470, H18 1.089, H19 1.092
N7: C6 1.470, H20 1.010, H21 1.011
C8: C5 1.539, O9 1.204, O10 1.330
O9: C8 1.204
O10: C8 1.330, H22 0.987

COC(=O)/C=C\CCl

atom x y z
C1 -2.255 1.846 0.342
O2 -1.818 0.484 0.387
C3 -0.560 0.291 -0.040
O4 0.148 1.185 -0.439
C5 -0.202 -1.139 0.054
C6 1.034 -1.623 -0.107
C7 2.266 -0.839 -0.408
Cl8 3.629 -1.482 0.558
H9 -1.608 2.469 0.954
H10 -2.240 2.212 -0.681
H11 -3.265 1.839 0.735
H12 -1.015 -1.812 0.284
H13 1.178 -2.692 -0.011
H14 2.550 -0.952 -1.452
H15 2.158 0.212 -0.179

Bonds of each atom but hydrogen, with their lengths:
C1: O2 1.431, H9 1.087, H10 1.087, H11 1.084
O2: C1 1.431, C3 1.342
C3: O2 1.342, O4 1.208, C5 1.477
O4: C3 1.208
C5: C3 1.477, C6 1.337, H12 1.080
C6: C5 1.337, C7 1.491, H13 1.083
C7: C6 1.491, Cl8 1.790, H14 1.088, H15 1.081
Cl8: C7 1.790